Proton affinities (computed, isolated molecules, 298.15 K, ±0.5 kcal/mol)

COC(=O)C1CCC(=O)O1

ion formed              atom  proton affinity (kcal/mol)
COC(=O)C1CCC(=[OH+])O1  O     201.9
COC(=[OH+])C1CCC(=O)O1  O     196.9
COC(=O)C1CCC(=O)[OH+]1  O     188.3
C[OH+]C(=O)C1CCC(=O)O1  O     178.4

CC(N)(O)C(=O)O

ion formed           atom  proton affinity (kcal/mol)
CC([NH3+])(O)C(=O)O  N     210.9
CC(N)(O)C(O)=[OH+]   O     197.6

O=C(S)C(=O)CF

ion formed          atom  proton affinity (kcal/mol)
O=C(CF)C(=[OH+])S   O     183.8
O=C(S)C(=[OH+])CF   O     176.6
O=C([SH2+])C(=O)CF  S     169.0

CC(O)C(O)c1ccc([N+](=O)[O-])cc1

ion formed                            atom  proton affinity (kcal/mol)
CC([OH2+])C(O)c1ccc([N+](=O)[O-])cc1  O     192.3
CC(O)C([OH2+])c1ccc([N+](=O)[O-])cc1  O     191.9